## Bond lengths and angles (calculated, isolated molecules, atoms numbered as in the SMILES, hydrogens last)

### CC(C)(C)/C(CC(F)F)=N/O

bond: length (Å)
- C1-C2: 1.526
- C2-C3: 1.531
- C2-C4: 1.534
- C2-C5: 1.517
- C5-C6: 1.507
- C6-C7: 1.510
- C7-F8: 1.361
- C7-F9: 1.362
- C5=N10: 1.279
- N10-O11: 1.411

angle: value (degrees)
- C1-C2-C3: 109.0
- C1-C2-C4: 108.8
- C1-C2-C5: 111.3
- C3-C2-C4: 109.4
- C3-C2-C5: 110.0
- C4-C2-C5: 108.4
- C2-C5-C6: 120.5
- C2-C5-N10: 117.2
- C6-C5-N10: 122.2
- C5-C6-C7: 113.5
- C6-C7-F8: 108.7
- C6-C7-F9: 110.3
- F8-C7-F9: 106.7
- C5-N10-O11: 111.5

### CC(C)(C)/C(CC(F)F)=N\O

bond: length (Å)
- C1-C2: 1.530
- C2-C3: 1.534
- C2-C4: 1.535
- C2-C5: 1.528
- C5-C6: 1.515
- C6-C7: 1.508
- C7-F8: 1.364
- C7-F9: 1.358
- C5=N10: 1.283
- N10-O11: 1.401

angle: value (degrees)
- C1-C2-C3: 108.0
- C1-C2-C4: 107.4
- C1-C2-C5: 111.5
- C3-C2-C4: 110.4
- C3-C2-C5: 109.6
- C4-C2-C5: 109.9
- C2-C5-C6: 122.4
- C2-C5-N10: 127.0
- C6-C5-N10: 110.6
- C5-C6-C7: 111.3
- C6-C7-F8: 110.9
- C6-C7-F9: 109.8
- F8-C7-F9: 106.7
- C5-N10-O11: 114.4

### O=C(Cc1cccnc1)c1nnno1

bond: length (Å)
- O1=C2: 1.205
- C2-C3: 1.506
- C3-C4: 1.511
- C4:C5: 1.392
- C5:C6: 1.386
- C6:C7: 1.391
- C7:N8: 1.334
- N8:C9: 1.334
- C2-C10: 1.500
- C10:N11: 1.297
- N11:N12: 1.379
- N12:N13: 1.250
- N13:O14: 1.416
- C9:C4: 1.393
- O14:C10: 1.321

angle: value (degrees)
- O1-C2-C3: 124.7
- O1-C2-C10: 119.7
- C3-C2-C10: 115.5
- C2-C3-C4: 108.8
- C3-C4-C5: 121.0
- C3-C4-C9: 121.1
- C5-C4-C9: 118.0
- C4-C5-C6: 118.8
- C5-C6-C7: 118.6
- C6-C7-N8: 123.5
- C7-N8-C9: 117.2
- N8-C9-C4: 123.9
- C2-C10-N11: 126.3
- C2-C10-O14: 120.3

### CS(=O)(=O)N1CCC(Br)CC1

bond: length (Å)
- C1-S2: 1.768
- S2=O3: 1.427
- S2=O4: 1.427
- S2-N5: 1.637
- N5-C6: 1.466
- C6-C7: 1.520
- C7-C8: 1.519
- C8-Br9: 1.969
- C8-C10: 1.519
- C10-C11: 1.520
- C11-N5: 1.466

angle: value (degrees)
- C1-S2-O3: 107.4
- C1-S2-O4: 107.4
- C1-S2-N5: 105.9
- O3-S2-O4: 121.3
- O3-S2-N5: 107.0
- O4-S2-N5: 107.0
- S2-N5-C6: 116.9
- S2-N5-C11: 117.0
- C6-N5-C11: 113.8
- N5-C6-C7: 109.0
- C6-C7-C8: 112.1
- C7-C8-Br9: 109.8
- C7-C8-C10: 111.4
- Br9-C8-C10: 109.8

### NCCNC(=O)[C@@H](CCl)c1ccccc1

bond: length (Å)
- N1-C2: 1.464
- C2-C3: 1.516
- C3-N4: 1.444
- N4-C5: 1.347
- C5=O6: 1.222
- C5-C7: 1.525
- C7-C8: 1.519
- C8-Cl9: 1.788
- C7-C10: 1.515
- C10:C11: 1.394
- C11:C12: 1.391
- C12:C13: 1.390
- C13:C14: 1.391
- C14:C15: 1.390
- C15:C10: 1.396

angle: value (degrees)
- N1-C2-C3: 109.2
- C2-C3-N4: 109.5
- C3-N4-C5: 122.7
- N4-C5-O6: 123.6
- N4-C5-C7: 115.0
- O6-C5-C7: 121.4
- C5-C7-C8: 109.5
- C5-C7-C10: 110.9
- C8-C7-C10: 109.6
- C7-C8-Cl9: 110.7
- C7-C10-C11: 119.7
- C7-C10-C15: 121.2
- C11-C10-C15: 119.1
- C10-C11-C12: 120.7

### CP(C)[C@@H]1CCCCC[C@@H]1C(=O)N[C@@H]1NCCO1

bond: length (Å)
- C1-P2: 1.837
- P2-C3: 1.834
- P2-C4: 1.870
- C4-C5: 1.527
- C5-C6: 1.535
- C6-C7: 1.527
- C7-C8: 1.551
- C8-C9: 1.526
- C9-C10: 1.539
- C10-C11: 1.521
- C11=O12: 1.223
- C11-N13: 1.364
- N13-C14: 1.438
- C14-N15: 1.447
- N15-C16: 1.464
- C16-C17: 1.521
- C17-O18: 1.427
- C10-C4: 1.546
- O18-C14: 1.431

angle: value (degrees)
- C1-P2-C3: 99.1
- C1-P2-C4: 99.5
- C3-P2-C4: 104.2
- P2-C4-C5: 115.2
- P2-C4-C10: 110.9
- C5-C4-C10: 114.8
- C4-C5-C6: 114.5
- C5-C6-C7: 114.2
- C6-C7-C8: 115.2
- C7-C8-C9: 115.1
- C8-C9-C10: 114.6
- C9-C10-C11: 109.8
- C9-C10-C4: 114.1
- C11-C10-C4: 110.8